Calculated conformers (gas phase, atoms numbered as in the SMILES, hydrogens last, ±0.004 eV):

**CS[C@@H](NOC(F)(F)F)C(=O)O**

conformer  shape                                                                                         energy above the lowest (eV)
1          C1-S2-C3-N4 74°; S2-C3-N4-O5 -179°; C3-N4-O5-C6 118°; N4-O5-C6-F7 62°; S2-C3-C10-O11 -86°     0.000
2          C1-S2-C3-N4 -61°; S2-C3-N4-O5 -178°; C3-N4-O5-C6 119°; N4-O5-C6-F7 -178°; S2-C3-C10-O11 -89°  0.046
3          C1-S2-C3-N4 75°; S2-C3-N4-O5 175°; C3-N4-O5-C6 118°; N4-O5-C6-F7 63°; S2-C3-C10-O11 103°      0.050
4          C1-S2-C3-N4 -62°; S2-C3-N4-O5 -82°; C3-N4-O5-C6 136°; N4-O5-C6-F7 -179°; S2-C3-C10-O11 -130°  0.112
5          C1-S2-C3-N4 173°; S2-C3-N4-O5 178°; C3-N4-O5-C6 120°; N4-O5-C6-F7 62°; S2-C3-C10-O11 91°      0.135

**C=C[C@@H](N/C=C/C#CC)c1ccc(F)cc1**

conformer  shape                                                                      energy above the lowest (eV)
1          C1-C2-C3-N4 117°; C2-C3-N4-C5 -163°; C3-N4-C5-C6 -15°; C2-C3-C10-C11 -94°  0.000
2          C1-C2-C3-N4 -5°; C2-C3-N4-C5 -83°; C3-N4-C5-C6 18°; C2-C3-C10-C11 -45°     0.005
3          C1-C2-C3-N4 -123°; C2-C3-N4-C5 -169°; C3-N4-C5-C6 8°; C2-C3-C10-C11 85°    0.021
4          C1-C2-C3-N4 132°; C2-C3-N4-C5 -78°; C3-N4-C5-C6 14°; C2-C3-C10-C11 112°    0.051
5          C1-C2-C3-N4 119°; C2-C3-N4-C5 -175°; C3-N4-C5-C6 147°; C2-C3-C10-C11 95°   0.052

**C=C[C@@H](N/C=C\C#CC)c1ccc(F)cc1**

conformer  shape                                                                       energy above the lowest (eV)
1          C1-C2-C3-N4 -123°; C2-C3-N4-C5 -171°; C3-N4-C5-C6 -147°; C2-C3-C10-C11 81°  0.000
2          C1-C2-C3-N4 119°; C2-C3-N4-C5 -177°; C3-N4-C5-C6 150°; C2-C3-C10-C11 96°    0.014
3          C1-C2-C3-N4 122°; C2-C3-N4-C5 -176°; C3-N4-C5-C6 152°; C2-C3-C10-C11 95°    0.015
4          C1-C2-C3-N4 122°; C2-C3-N4-C5 -62°; C3-N4-C5-C6 -151°; C2-C3-C10-C11 100°   0.016
5          C1-C2-C3-N4 6°; C2-C3-N4-C5 -167°; C3-N4-C5-C6 -148°; C2-C3-C10-C11 129°    0.041

**C=C/C=C\COC(C)=O**

conformer  shape                                                                   energy above the lowest (eV)
1          C1-C2-C3-C4 175°; C3-C4-C5-O6 114°; C4-C5-O6-C7 -88°; C5-O6-C7-C8 174°  0.000
2          C1-C2-C3-C4 179°; C3-C4-C5-O6 127°; C4-C5-O6-C7 179°; C5-O6-C7-C8 180°  0.020
3          C1-C2-C3-C4 40°; C3-C4-C5-O6 -91°; C4-C5-O6-C7 -75°; C5-O6-C7-C8 178°   0.100
4          C1-C2-C3-C4 36°; C3-C4-C5-O6 145°; C4-C5-O6-C7 176°; C5-O6-C7-C8 179°   0.111
5          C1-C2-C3-C4 41°; C3-C4-C5-O6 135°; C4-C5-O6-C7 82°; C5-O6-C7-C8 -179°   0.117

**CC(=O)[C@@H]1CC[C@@H]2CCC[C@]2(P(C)C)C1**

conformer  shape                                                                                                                  energy above the lowest (eV)
1          C1-C2-C4-C5 -153°; C10-C11-P12-C13 56°; C2 on C4 equatorial; C8 on C7 axial; C10 on C11 equatorial; P12 on C11 axial   0.000
2          C1-C2-C4-C5 -155°; C10-C11-P12-C13 41°                                                                                 0.075
3          C1-C2-C4-C5 -66°; C10-C11-P12-C13 -60°                                                                                 0.091
4          C1-C2-C4-C5 -154°; C10-C11-P12-C13 158°; C2 on C4 equatorial; C8 on C7 axial; C10 on C11 equatorial; P12 on C11 axial  0.110
5          C1-C2-C4-C5 46°; C10-C11-P12-C13 41°                                                                                   0.133

**CC(=O)[C@@H]1CC[C@H]2CCC[C@]2(P(C)C)C1**

conformer  shape                                                                                                                       energy above the lowest (eV)
1          C1-C2-C4-C5 -59°; C10-C11-P12-C13 23°; C2 on C4 equatorial; C8 on C7 equatorial; C10 on C11 equatorial; P12 on C11 axial    0.000
2          C1-C2-C4-C5 -153°; C10-C11-P12-C13 -77°; C2 on C4 equatorial; C8 on C7 equatorial; C10 on C11 equatorial; P12 on C11 axial  0.002
3          C1-C2-C4-C5 38°; C10-C11-P12-C13 -79°; C2 on C4 equatorial; C8 on C7 equatorial; C10 on C11 equatorial; P12 on C11 axial    0.035
4          C1-C2-C4-C5 -57°; C10-C11-P12-C13 -56°; C2 on C4 equatorial; C8 on C7 equatorial; C10 on C11 equatorial; P12 on C11 axial   0.123
5          C1-C2-C4-C5 -166°; C10-C11-P12-C13 165°; C2 on C4 equatorial; C8 on C7 equatorial; C10 on C11 equatorial; P12 on C11 axial  0.153